Conformers of C=C[C@H](CC(=O)O)OC/C=C\c1ccccc1, computed (gas phase, atoms numbered as in the SMILES, hydrogens last, from a machine-learned potential, ±0.4 kJ/mol)

conformer: shape | ΔE (kJ/mol)
- 1: C1-C2-C3-C4 -127°; C2-C3-C4-C5 174°; C3-C4-C5-O6 -37°; C4-C5-O7-H24 178°; C2-C3-O8-C9 -77° | 0.0
- 2: C1-C2-C3-C4 122°; C2-C3-C4-C5 165°; C3-C4-C5-O6 115°; C4-C5-O7-H24 174°; C2-C3-O8-C9 -153° | 5.5
- 3: C1-C2-C3-C4 -110°; C2-C3-C4-C5 71°; C3-C4-C5-O6 33°; C4-C5-O7-H24 -178°; C2-C3-O8-C9 -68° | 7.2
- 4: C1-C2-C3-C4 -120°; C2-C3-C4-C5 -57°; C3-C4-C5-O6 135°; C4-C5-O7-H24 4°; C2-C3-O8-C9 -65°; hydrogen bond O7-H···O8 1.81 Å | 8.0
- 5: C1-C2-C3-C4 108°; C2-C3-C4-C5 171°; C3-C4-C5-O6 -26°; C4-C5-O7-H24 178°; C2-C3-O8-C9 -96° | 9.9